One bond to hydrogen stretched or pressed, calculated positions (Å) and forces (eV/Å, ±0.009). Atoms in the order of the SMILES, hydrogens last

molecule	bond	relaxed length (Å)	length (Å)	force on H, away from its neighbour (eV/Å)	energy above the relaxed shape (eV)
O[C@H](/C=C/F)[C@@H]1CO1	C3–H11	1.083	1.190	-2.800	0.168
CCc1ccc(CCO)cc1	C7–H19	1.090	1.418	-4.429	0.985

O[C@H](/C=C/F)[C@@H]1CO1

atom	x (Å)	y (Å)	z (Å)	Fx (eV/Å)	Fy (eV/Å)	Fz (eV/Å)
O1	1.572	0.651	-0.465	0.002	-0.016	-0.011
C2	0.621	-0.273	0.020	-0.042	0.100	-0.024
C3	-0.216	-0.743	-1.121	-1.280	1.771	-1.346
C4	-0.303	-2.027	-1.432	-0.111	0.112	-0.119
F5	-1.077	-2.459	-2.436	0.015	-0.018	0.015
C6	-0.248	0.372	1.080	-0.005	0.005	-0.020
C7	-0.603	1.785	1.005	0.018	-0.017	0.004
O8	0.426	1.326	1.902	0.002	0.001	0.006
H9	1.893	1.135	0.305	0.004	0.003	0.021
H10	1.125	-1.133	0.479	-0.012	-0.005	-0.020
H11	-0.816	0.071	-1.749	1.398	-1.934	1.464
H12	0.218	-2.830	-0.933	0.023	-0.009	0.021
H13	-0.903	-0.304	1.616	0.000	-0.004	0.009
H14	-1.502	2.132	1.496	-0.006	0.005	0.009
H15	-0.240	2.372	0.174	-0.004	0.005	-0.011

CCc1ccc(CCO)cc1

atom	x (Å)	y (Å)	z (Å)	Fx (eV/Å)	Fy (eV/Å)	Fz (eV/Å)
C1	0.686	-3.546	0.342	0.003	-0.012	0.006
C2	0.363	-2.615	1.510	0.009	-0.011	0.000
C3	0.123	-1.204	1.051	-0.025	0.032	-0.012
C4	-1.159	-0.770	0.707	0.064	-0.010	0.011
C5	-1.376	0.520	0.241	-0.061	0.083	-0.031
C6	-0.320	1.422	0.105	0.291	0.225	0.092
C7	-0.548	2.799	-0.454	2.503	2.139	1.010
C8	-0.575	2.782	-1.979	0.413	0.246	0.143
O9	0.652	2.343	-2.534	-0.074	-0.038	-0.038
C10	0.961	0.989	0.448	0.056	-0.068	0.015
C11	1.178	-0.305	0.913	-0.019	-0.007	-0.012
H12	-0.133	-3.557	-0.377	-0.003	0.001	-0.003
H13	0.853	-4.566	0.686	0.001	0.009	0.000
H14	1.582	-3.210	-0.180	-0.002	0.002	-0.001
H15	1.188	-2.628	2.225	-0.008	-0.003	-0.002
H16	-0.520	-2.981	2.036	0.002	-0.002	0.001
H17	-1.995	-1.449	0.816	-0.020	-0.007	-0.003
H18	-2.381	0.836	-0.012	-0.001	-0.009	0.008
H19	0.482	3.675	-0.026	-3.225	-2.724	-1.339
H20	-1.499	3.198	-0.094	0.196	0.172	0.092
H21	-0.730	3.789	-2.361	-0.021	-0.005	-0.008
H22	-1.401	2.155	-2.326	-0.046	-0.047	0.074
H23	0.833	1.468	-2.179	0.008	0.021	-0.006
H24	1.793	1.676	0.362	-0.032	0.011	0.001
H25	2.180	-0.615	1.181	-0.008	0.004	-0.001